**Calculated tautomers (gas phase, 298.15 K, ±1 to 4 kJ/mol)**

tautomer A: tautomer B; ΔH (A to B) (kJ/mol); ΔG (A to B) (kJ/mol); B at equilibrium (%)
CC(=O)c1cscc1CO: C=C(O)c1cscc1CO; 55; 58; <1
CC(=O)NCC(=O)C(=O)O: CC(=O)N=CC(O)C(=O)O; 55; 58; <1
CC(=O)NCC(=O)C(=O)O: CC(O)=NC=C(O)C(=O)O; 35; 42; <1
CC(=O)NCC(=O)C(=O)O: CC(=O)N=CC(O)=C(O)O; 109; 112; <1
CC(=O)NCC(=O)C(=O)O: CC(=O)N=CC(=O)C(O)O; 131; 131; <1
CC(=O)c1cccc(NCC(F)(F)F)c1: C=C(O)c1cccc(NCC(F)(F)F)c1; 52; 55; <1
COc1cc(NC(C)=O)cc(Br)n1: C=C(O)N=c1cc(Br)[nH]c(OC)c1; 170; 172; <1
COc1cc(NC(C)=O)cc(Br)n1: COc1cc(=NC(C)=O)cc(Br)[nH]1; 94; 95; <1
COc1cc(NC(C)=O)cc(Br)n1: COc1cc(N=C(C)O)cc(Br)n1; 41; 43; <1
COc1cc(NC(C)=O)cc(Br)n1: C=C(O)Nc1cc(Br)nc(OC)c1; 97; 100; <1
OC1=NNCC1: O=C1CCNN1; -20; -20; >99
OC1=NNCC1: OC1=CCNN1; 71; 70; <1
C#CC=C=O: C#CC#CO; 117; 117; <1
CC(=O)NC1CC(C(C)C)CCC1=O: CC(O)=NC1CC(C(C)C)CC=C1O; 101; 105; <1
CC(=O)NC1CC(C(C)C)CCC1=O: CC(O)=NC1CC(C(C)C)CCC1=O; 66; 66; <1
CC(=O)NC1CC(C(C)C)CCC1=O: CC(=O)NC1CC(C(C)C)CC=C1O; 43; 45; <1
CC(=O)NC1CC(C(C)C)CCC1=O: C=C(O)NC1CC(C(C)C)CC=C1O; 153; 156; <1
COC(=O)c1ncc(OC2(OC(=O)c3nsc4c3CC4)CCC2)[nH]1: COC(=O)C1N=CC(OC2(OC(=O)c3nsc4c3CC4)CCC2)=N1; 58; 58; <1
COC(=O)c1ncc(OC2(OC(=O)c3nsc4c3CC4)CCC2)[nH]1: COC(=O)c1nc(OC2(OC(=O)c3nsc4c3CC4)CCC2)c[nH]1; 5; 3; 23
COC(=O)c1ncc(OC2(OC(=O)c3nsc4c3CC4)CCC2)[nH]1: COC(O)=C1N=CC(OC2(OC(=O)c3nsc4c3CC4)CCC2)=N1; 90; 91; <1
N#CCC1C(=O)OCC1c1cccs1: N#CCC1=C(O)OCC1c1cccs1; 92; 88; <1
CC(=O)CC(C)CC(C)C: C=C(O)CC(C)CC(C)C; 48; 51; <1
CC(=O)CC(C)CC(C)C: CC(O)=CC(C)CC(C)C; 42; 43; <1
O=C(O)C1COOO1: OC(O)=C1COOO1; 104; 101; <1